## Calculated bond lengths and angles of N/C=C/c1cccc(CO)c1 (gas phase, atoms numbered as in the SMILES, hydrogens last)

bond: length (Å)
N1-C2: 1.389
C2=C3: 1.341
C3-C4: 1.463
C4:C5: 1.403
C5:C6: 1.385
C6:C7: 1.394
C7:C8: 1.390
C8-C9: 1.505
C9-O10: 1.421
C8:C11: 1.395
C11:C4: 1.397

angle: value (degrees)
N1-C2-C3: 125.2
C2-C3-C4: 125.3
C3-C4-C5: 123.2
C3-C4-C11: 118.9
C5-C4-C11: 117.9
C4-C5-C6: 120.7
C5-C6-C7: 120.5
C6-C7-C8: 119.8
C7-C8-C9: 120.8
C7-C8-C11: 119.3
C9-C8-C11: 119.9
C8-C9-O10: 112.9
C8-C11-C4: 121.7